Calculated positions (Å) and forces (kcal/mol/Å, ±0.2), a distorted molecule. Atoms in the order of the SMILES, hydrogens last

C=CCC(=O)/C=C/S

Energy above the relaxed shape: 22.1 kcal/mol

16
positions, forces
C -0.827 2.016 -1.452 61.6 144.4 0.8
C 0.097 1.163 -1.570 74.6 -121.8 -5.8
C -0.160 -0.418 -1.499 1.6 71.9 -20.2
C 0.538 -1.033 -0.377 -8.4 -3.4 26.3
O 1.476 -1.771 -0.557 17.7 -12.1 1.7
C 0.001 -0.713 0.969 66.0 -26.8 14.0
C 0.691 -1.165 2.054 -63.7 18.2 8.0
S 0.201 -0.941 3.730 25.9 -13.0 -1.0
H -1.750 1.767 -1.282 -118.8 -26.0 18.3
H -0.512 3.122 -1.406 -20.7 -40.3 -6.3
H 1.139 1.432 -1.706 -1.6 0.7 0.2
H -1.216 -0.550 -1.431 -19.1 -4.6 2.5
H 0.213 -0.860 -2.386 5.8 -10.0 -22.0
H -0.726 0.023 1.057 -31.3 23.6 4.0
H 1.412 -1.920 2.030 30.0 -17.6 -14.1
H -0.785 -0.118 3.545 -19.7 16.9 -6.3